Computed enthalpies of isomers of C10H8F4N2O (isolated molecules, 298.15 K, ±0.7 kcal/mol)

| isomer | relative enthalpy (kcal/mol) |
| --- | --- |
| C=Cc1c(C(N)=O)cc(CC(F)(F)F)nc1F | 0.0 |
| N#C[C@](N)(COC(F)(F)F)c1ccc(F)cc1 | 16.2 |